Bond dissociation enthalpy by substituent (computed, isolated molecules, 298.15 K, ±0.5 kcal/mol)

substituent: molecule, product, bond dissociation enthalpy (kcal/mol)
ethyl: CCCNC(=O)NCO, CCCNC(=O)[N]CO + [H], 103.7
methoxycarbonyl: COC(=O)CNC(=O)NCO, COC(=O)CNC(=O)[N]CO + [H], 104.8
hydroxy: O=C(NCO)NCO, O=C([N]CO)NCO + [H], 105.5
cyano: N#CCNC(=O)NCO, N#CCNC(=O)[N]CO + [H], 105.7
carboxy: O=C(O)CNC(=O)NCO, O=C(O)CNC(=O)[N]CO + [H], 104.4
trifluoromethyl: O=C(NCO)NCC(F)(F)F, O=C([N]CO)NCC(F)(F)F + [H], 105.1
fluoro: O=C(NCO)NCF, O=C([N]CO)NCF + [H], 105.9
amino: NCNC(=O)NCO, NCNC(=O)[N]CO + [H], 104.5
methyl: CCNC(=O)NCO, CCNC(=O)[N]CO + [H], 103.9
methylsulfonyl: CS(=O)(=O)CNC(=O)NCO, CS(=O)(=O)CNC(=O)[N]CO + [H], 105.7
ethynyl: C#CCNC(=O)NCO, C#CCNC(=O)[N]CO + [H], 104.5
H: CNC(=O)NCO, CNC(=O)[N]CO + [H], 103.9
acetoxy: CC(=O)OCNC(=O)NCO, CC(=O)OCNC(=O)[N]CO + [H], 105.6
acetyl: CC(=O)CNC(=O)NCO, CC(=O)CNC(=O)[N]CO + [H], 104.8
methylthio: CSCNC(=O)NCO, CSCNC(=O)[N]CO + [H], 104.5
hydroxymethyl: O=C(NCO)NCCO, O=C([N]CO)NCCO + [H], 104.5
methoxy: COCNC(=O)NCO, COCNC(=O)[N]CO + [H], 104.8
formyl: O=CCNC(=O)NCO, O=CCNC(=O)[N]CO + [H], 104.9
phenyl: O=C(NCO)NCc1ccccc1, O=C([N]CO)NCc1ccccc1 + [H], 104.2
isopropyl: CC(C)CNC(=O)NCO, CC(C)CNC(=O)[N]CO + [H], 103.7